Distorted molecules, computed positions (Å), relaxed positions (Å), forces (meV/Å, ±9) and work on the way back, half of force times distance (meV). Atoms in the order of the SMILES, hydrogens last

FCOC(=S)Cc1ccc(Cl)cc1

atom x y z x0 y0 z0 Fx Fy Fz work
F1 0.916 3.675 1.740 0.916 3.606 1.697 1429 -1896 -1378 95
C2 1.695 2.837 0.835 1.636 2.863 0.826 -1947 2929 23 95
O3 0.704 2.146 0.084 0.674 2.163 0.059 -638 1304 1326 4
C4 1.130 1.379 -0.863 1.127 1.361 -0.904 112 -1501 -1189 38
S5 2.678 1.157 -1.260 2.697 1.152 -1.290 991 -27 -259 13
C6 0.020 0.589 -1.517 -0.023 0.638 -1.554 -1515 3456 -1077 137
C7 -0.468 -0.484 -0.709 -0.501 -0.484 -0.664 -1287 -1871 3610 102
C8 0.251 -1.744 -0.671 0.132 -1.724 -0.706 -5953 2543 2595 334
C9 -0.343 -2.750 0.117 -0.275 -2.760 0.124 5135 -1910 -3128 173
C10 -1.331 -2.562 0.950 -1.327 -2.545 1.006 -2894 2198 2368 79
Cl11 -1.890 -3.769 1.984 -1.849 -3.833 2.037 -318 -1333 677 54
C12 -1.944 -1.312 1.120 -1.969 -1.316 1.070 -754 2458 -1226 35
C13 -1.580 -0.200 0.231 -1.548 -0.288 0.234 5073 -10318 -81 535
H14 2.266 2.106 1.368 2.261 2.157 1.369 528 73 450 1
H15 2.215 3.596 0.181 2.225 3.512 0.183 -185 -1299 803 54
H16 0.320 0.192 -2.449 0.315 0.250 -2.510 697 4 -1025 30
H17 -0.849 1.338 -1.718 -0.829 1.353 -1.720 1408 -1137 233 5
H18 0.963 -1.921 -1.348 0.954 -1.880 -1.392 2817 -721 -2237 22
H19 0.182 -3.736 0.033 0.212 -3.723 0.092 -852 778 345 2
H20 -2.792 -1.194 1.872 -2.784 -1.170 1.761 1378 -164 -1138 67
H21 -2.035 0.622 0.322 -2.042 0.673 0.282 -3226 6430 309 169

Sum of the work: 2046 meV. Energy above the relaxed shape: 1999 meV

OCOB(O)O

atom x y z x0 y0 z0 Fx Fy Fz work
O1 1.707 1.219 -0.095 1.707 1.219 -0.095 -206 -51 -225 0
C2 1.163 0.081 -0.687 1.163 0.081 -0.687 -1864 1145 -2620 0
O3 0.334 -0.622 0.213 0.334 -0.622 0.213 106 162 -231 0
B4 -0.992 -0.306 0.315 -0.992 -0.306 0.315 -92 42 -10 0
O5 -1.564 0.574 -0.553 -1.564 0.574 -0.553 -26 -9 32 0
O6 -1.752 -0.902 1.280 -1.752 -0.902 1.280 28 8 -15 0
H7 2.301 0.938 0.604 2.301 0.938 0.604 18 -57 31 0
H8 1.937 -0.620 -0.994 1.937 -0.620 -0.994 -100 59 -139 0
H9 0.478 0.496 -1.715 0.592 0.427 -1.544 2160 -1282 3159 437
H10 -2.495 0.699 -0.366 -2.495 0.699 -0.366 -21 -6 11 0
H11 -1.232 -1.492 1.827 -1.232 -1.492 1.827 -2 -11 7 0

Sum of the work: 437 meV. Energy above the relaxed shape: 536 meV

C=CO[C@H](/C=C/C(N)=O)c1ccc(F)cc1

atom x y z x0 y0 z0 Fx Fy Fz work
C1 -1.256 -1.779 -2.458 -1.216 -1.852 -2.435 4678 -7914 -390 378
C2 -1.708 -0.689 -2.135 -1.715 -0.669 -2.080 -3923 8623 2820 178
O3 -1.504 0.046 -0.960 -1.492 0.030 -0.936 999 -986 -13 14
C4 -0.629 -0.570 0.053 -0.673 -0.587 0.043 -2462 -478 -1616 66
C5 -0.885 0.130 1.308 -0.854 0.145 1.334 781 1133 1169 36
C6 -1.569 1.251 1.534 -1.619 1.220 1.510 -1567 -69 -1825 62
C7 -1.706 1.846 2.881 -1.688 1.858 2.854 1926 -1210 116 9
N8 -2.487 2.937 2.908 -2.479 2.962 2.909 1840 -546 5151 3
O9 -1.049 1.399 3.832 -1.091 1.435 3.827 -1262 892 -695 44
C10 0.798 -0.629 -0.356 0.791 -0.589 -0.349 1380 -522 641 -13
C11 1.444 0.486 -0.998 1.343 0.512 -0.999 -6724 1871 241 364
C12 2.669 0.541 -1.393 2.691 0.532 -1.330 6408 -405 -454 58
C13 3.447 -0.655 -0.971 3.473 -0.557 -0.989 4098 6302 -4093 399
F14 4.870 -0.589 -1.322 4.777 -0.542 -1.308 -2962 -348 724 135
C15 2.987 -1.653 -0.340 2.959 -1.661 -0.336 -4809 -3652 2795 88
C16 1.549 -1.726 0.033 1.604 -1.668 -0.020 4987 8875 -5410 538
H17 -0.484 -2.371 -1.841 -0.512 -2.410 -1.839 -1415 1110 -1040 -3
H18 -1.542 -2.234 -3.362 -1.521 -2.267 -3.382 -281 -377 -897 12
H19 -2.452 -0.073 -2.698 -2.395 -0.122 -2.717 797 -876 186 42
H20 -1.021 -1.604 0.216 -1.001 -1.625 0.180 440 412 -257 5
H21 -0.322 -0.249 2.141 -0.292 -0.233 2.181 132 -262 406 8
H22 -2.193 1.669 0.695 -2.193 1.635 0.693 816 -285 918 4
H23 -2.984 3.273 2.196 -2.965 3.307 2.105 -2082 1233 -3296 151
H24 -2.576 3.377 3.832 -2.569 3.439 3.787 -31 -284 -941 12
H25 0.717 1.354 -1.259 0.711 1.351 -1.253 1355 -1458 567 0
H26 3.231 1.471 -1.853 3.138 1.373 -1.841 -1412 -2253 886 181
H27 3.509 -2.510 -0.115 3.606 -2.491 -0.092 1592 -1418 419 69
H28 1.186 -2.476 0.433 1.181 -2.528 0.483 -3298 -7111 3885 290

Sum of the work: 3129 meV. Energy above the relaxed shape: 3004 meV